**Calculated enthalpies of isomers (gas phase, 298.15 K, from a machine-learned potential, ±0.012 eV)**

C10H10BNO4

{"isomer": "O=C1NC(=O)[C@@H](c2ccccc2)[C@@H]1B(O)O", "delta_h_relative_to_the_lowest_isomer_listed_ev": 0.000}
{"isomer": "O=C1NC(=O)[C@@H](c2ccccc2)[C@H]1B(O)O", "delta_h_relative_to_the_lowest_isomer_listed_ev": 0.052}

C13H18N4O

{"isomer": "O=C(C[C@@H]1NC[C@H]2NCN[C@H]2N1)c1ccccc1", "delta_h_relative_to_the_lowest_isomer_listed_ev": 0.000}
{"isomer": "O=C(C[C@@H]1NC[C@@H]2NCN[C@@H]2N1)c1ccccc1", "delta_h_relative_to_the_lowest_isomer_listed_ev": 0.009}
{"isomer": "O=C(C[C@@H]1NC[C@H]2NCN[C@@H]2N1)c1ccccc1", "delta_h_relative_to_the_lowest_isomer_listed_ev": 0.037}
{"isomer": "O=C(C[C@@H]1NC[C@@H]2NCN[C@H]2N1)c1ccccc1", "delta_h_relative_to_the_lowest_isomer_listed_ev": 0.255}